Electron affinities of radicals, calculated (gas phase, 298.15 K, machine-learned potential, ±2 kJ/mol):

radical,anion,electron affinity (kJ/mol)
CO[CH]C(=O)N(C)COC(C)=O,CO[CH-]C(=O)N(C)COC(C)=O,147
[CH2]C(=O)CC(=C)C1CO1,C=C(CC([CH2-])=O)C1CO1,207
[O]N=Cc1ncco1,[O-]N=Cc1ncco1,209
C=C([CH]C(C)=O)C1CO1,C=C([CH-]C(C)=O)C1CO1,210
[CH2]C(=O)OCN(C)C(=O)COC,[CH2-]C(=O)OCN(C)C(=O)COC,219
[O]c1ccc(F)nc1,[O-]c1ccc(F)nc1,254
[CH2]C(=O)c1cccc(S)c1NC(C)=O,[CH2-]C(=O)c1cccc(S)c1NC(C)=O,275
CNS(=O)(=O)c1cccc([S])c1,CNS(=O)(=O)c1cccc([S-])c1,281
CC(=O)Nc1c([S])cccc1C(C)=O,CC(=O)Nc1c([S-])cccc1C(C)=O,290
CC(=O)[N]c1c(S)cccc1C(C)=O,CC(=O)[N-]c1c(S)cccc1C(C)=O,305
C[N]S(=O)(=O)c1cccc(S)c1,C[N-]S(=O)(=O)c1cccc(S)c1,306